Calculated conformers (gas phase, atoms numbered as in the SMILES, hydrogens last, machine-learned potential, ±0.1 kcal/mol)

O=C[C@@H]1C[C@@H](O)OC1=O:

| conformer | shape | ΔE (kcal/mol) |
| --- | --- | --- |
| 1 | O1-C2-C3-C4 -9°; C4-C5-O6-H15 176° | 0.00 |
| 2 | O1-C2-C3-C4 2°; C4-C5-O6-H15 -174° | 1.35 |
| 3 | O1-C2-C3-C4 -2°; C4-C5-O6-H15 51° | 2.60 |
| 4 | O1-C2-C3-C4 -8°; C4-C5-O6-H15 49° | 3.05 |

COc1ccc([C@@H](N)C(=O)NCCN)cc1:

| conformer | shape | ΔE (kcal/mol) |
| --- | --- | --- |
| 1 | C1-O2-C3-C4 178°; C5-C6-C7-N8 155°; C6-C7-N8-H23 -51°; C6-C7-C9-O10 81°; C7-C9-N11-C12 166° | 0.00 |
| 2 | C1-O2-C3-C4 1°; C5-C6-C7-N8 153°; C6-C7-N8-H23 -165°; C6-C7-C9-O10 79°; C7-C9-N11-C12 173° | 1.28 |
| 3 | C1-O2-C3-C4 179°; C5-C6-C7-N8 159°; C6-C7-N8-H23 -49°; C6-C7-C9-O10 81°; C7-C9-N11-C12 174° | 1.74 |
| 4 | C1-O2-C3-C4 180°; C5-C6-C7-N8 92°; C6-C7-N8-H23 37°; C6-C7-C9-O10 45°; C7-C9-N11-C12 -174°; hydrogen bond N11-H···N8 2.13 Å | 2.71 |

Cl/C(=C\C1CC1)C1CC1:

| conformer | shape | ΔE (kcal/mol) |
| --- | --- | --- |
| 1 | C2-C3-C4-C5 144°; Cl1-C2-C7-C8 153° | 0.00 |
| 2 | C2-C3-C4-C5 -36°; Cl1-C2-C7-C8 151° | 3.21 |

Nc1ccc(C[C@@H](O)F)cc1:

| conformer | shape | ΔE (kcal/mol) |
| --- | --- | --- |
| 1 | H12-N1-C2-C3 -156°; C4-C5-C6-C7 -79°; C5-C6-C7-O8 -52°; C6-C7-O8-H19 45° | 0.00 |
| 2 | H12-N1-C2-C3 27°; C4-C5-C6-C7 98°; C5-C6-C7-O8 72°; C6-C7-O8-H19 -169° | 1.31 |
| 3 | H12-N1-C2-C3 27°; C4-C5-C6-C7 -81°; C5-C6-C7-O8 71°; C6-C7-O8-H19 -171° | 1.35 |
| 4 | H12-N1-C2-C3 156°; C4-C5-C6-C7 81°; C5-C6-C7-O8 177°; C6-C7-O8-H19 -176° | 1.52 |
| 5 | H12-N1-C2-C3 156°; C4-C5-C6-C7 79°; C5-C6-C7-O8 58°; C6-C7-O8-H19 -33° | 3.62 |

NC(=O)c1nnc(C(N)(N)CSc2cccc(N)c2)o1:

| conformer | shape | ΔE (kcal/mol) |
| --- | --- | --- |
| 1 | H21-N1-C2-O3 0°; N1-C2-C4-N5 4°; N6-C7-C8-N9 -113°; C7-C8-N9-H23 -67°; C7-C8-N10-H25 66° | 0.00 |
| 2 | H21-N1-C2-O3 -180°; N1-C2-C4-N5 1°; N6-C7-C8-N9 112°; C7-C8-N9-H23 61°; C7-C8-N10-H25 30° | 3.14 |
| 3 | H21-N1-C2-O3 -180°; N1-C2-C4-N5 0°; N6-C7-C8-N9 4°; C7-C8-N9-H23 -64°; C7-C8-N10-H25 64° | 3.74 |
| 4 | H21-N1-C2-O3 -3°; N1-C2-C4-N5 -5°; N6-C7-C8-N9 153°; C7-C8-N9-H23 60°; C7-C8-N10-H25 -50° | 4.19 |
| 5 | H21-N1-C2-O3 -5°; N1-C2-C4-N5 -172°; N6-C7-C8-N9 -10°; C7-C8-N9-H23 45°; C7-C8-N10-H25 -59° | 5.08 |

COc1ccc([C@@H]2CSCS2)cc1:

| conformer | shape | ΔE (kcal/mol) |
| --- | --- | --- |
| 1 | C1-O2-C3-C4 179°; C5-C6-C7-C8 59° | 0.00 |
| 2 | C1-O2-C3-C4 0°; C5-C6-C7-C8 19° | 0.07 |
| 3 | C1-O2-C3-C4 0°; C5-C6-C7-C8 61° | 0.09 |
| 4 | C1-O2-C3-C4 -2°; C5-C6-C7-C8 -162° | 0.31 |
| 5 | C1-O2-C3-C4 1°; C5-C6-C7-C8 82° | 0.56 |